Conformers of CC/C=N\CCc1ccccc1 (calculated, isolated molecules, atoms numbered as in the SMILES, hydrogens last, machine-learned potential, ±0.4 kJ/mol)

{"conformer": "1", "shape": "C1-C2-C3-N4 -127°; C3-N4-C5-C6 109°; N4-C5-C6-C7 -67°; C5-C6-C7-C8 97°", "delta_e_kj_per_mol": 0.00}
{"conformer": "2", "shape": "C1-C2-C3-N4 -143°; C3-N4-C5-C6 105°; N4-C5-C6-C7 -70°; C5-C6-C7-C8 94°", "delta_e_kj_per_mol": 0.68}
{"conformer": "3", "shape": "C1-C2-C3-N4 157°; C3-N4-C5-C6 102°; N4-C5-C6-C7 -68°; C5-C6-C7-C8 91°", "delta_e_kj_per_mol": 1.78}
{"conformer": "4", "shape": "C1-C2-C3-N4 94°; C3-N4-C5-C6 105°; N4-C5-C6-C7 -71°; C5-C6-C7-C8 -87°", "delta_e_kj_per_mol": 3.00}
{"conformer": "5", "shape": "C1-C2-C3-N4 -132°; C3-N4-C5-C6 90°; N4-C5-C6-C7 176°; C5-C6-C7-C8 90°", "delta_e_kj_per_mol": 9.13}